**Conformers, computed (gas phase, atoms numbered as in the SMILES, hydrogens last, ±0.004 eV)**

**CC(=O)CCCCCBr**

| conformer | shape | ΔE (eV) |
| --- | --- | --- |
| 1 | C1-C2-C4-C5 172°; C2-C4-C5-C6 -72°; C4-C5-C6-C7 177°; C5-C6-C7-C8 -179°; C6-C7-C8-Br9 -67° | 0.000 |
| 2 | C1-C2-C4-C5 171°; C2-C4-C5-C6 -72°; C4-C5-C6-C7 174°; C5-C6-C7-C8 55°; C6-C7-C8-Br9 59° | 0.005 |
| 3 | C1-C2-C4-C5 175°; C2-C4-C5-C6 -72°; C4-C5-C6-C7 -179°; C5-C6-C7-C8 -180°; C6-C7-C8-Br9 -179° | 0.016 |
| 4 | C1-C2-C4-C5 179°; C2-C4-C5-C6 179°; C4-C5-C6-C7 -179°; C5-C6-C7-C8 179°; C6-C7-C8-Br9 66° | 0.018 |
| 5 | C1-C2-C4-C5 172°; C2-C4-C5-C6 -72°; C4-C5-C6-C7 -180°; C5-C6-C7-C8 -67°; C6-C7-C8-Br9 -178° | 0.030 |

**CC(=O)CCCCCC1CC1**

| conformer | shape | ΔE (eV) |
| --- | --- | --- |
| 1 | C1-C2-C4-C5 170°; C2-C4-C5-C6 -72°; C4-C5-C6-C7 179°; C5-C6-C7-C8 -59°; C6-C7-C8-C9 -54° | 0.000 |
| 2 | C1-C2-C4-C5 162°; C2-C4-C5-C6 -72°; C4-C5-C6-C7 -175°; C5-C6-C7-C8 -67°; C6-C7-C8-C9 -68° | 0.013 |
| 3 | C1-C2-C4-C5 170°; C2-C4-C5-C6 -72°; C4-C5-C6-C7 179°; C5-C6-C7-C8 -177°; C6-C7-C8-C9 -64° | 0.017 |
| 4 | C1-C2-C4-C5 -168°; C2-C4-C5-C6 72°; C4-C5-C6-C7 -175°; C5-C6-C7-C8 -64°; C6-C7-C8-C9 -178° | 0.026 |
| 5 | C1-C2-C4-C5 177°; C2-C4-C5-C6 -176°; C4-C5-C6-C7 -65°; C5-C6-C7-C8 -176°; C6-C7-C8-C9 -178° | 0.033 |

**CC(=O)CCCCCC=O**

| conformer | shape | ΔE (eV) |
| --- | --- | --- |
| 1 | C1-C2-C4-C5 176°; C2-C4-C5-C6 178°; C4-C5-C6-C7 178°; C5-C6-C7-C8 180°; C6-C7-C8-C9 71° | 0.000 |
| 2 | C1-C2-C4-C5 170°; C2-C4-C5-C6 -72°; C4-C5-C6-C7 178°; C5-C6-C7-C8 -67°; C6-C7-C8-C9 -177° | 0.002 |
| 3 | C1-C2-C4-C5 53°; C2-C4-C5-C6 59°; C4-C5-C6-C7 -179°; C5-C6-C7-C8 171°; C6-C7-C8-C9 -72° | 0.013 |
| 4 | C1-C2-C4-C5 171°; C2-C4-C5-C6 -71°; C4-C5-C6-C7 174°; C5-C6-C7-C8 58°; C6-C7-C8-C9 59° | 0.020 |
| 5 | C1-C2-C4-C5 168°; C2-C4-C5-C6 -73°; C4-C5-C6-C7 173°; C5-C6-C7-C8 61°; C6-C7-C8-C9 69° | 0.022 |

**CC(=O)CCCCCCl**

| conformer | shape | ΔE (eV) |
| --- | --- | --- |
| 1 | C1-C2-C4-C5 173°; C2-C4-C5-C6 -71°; C4-C5-C6-C7 179°; C5-C6-C7-C8 -178°; C6-C7-C8-Cl9 -65° | 0.000 |
| 2 | C1-C2-C4-C5 171°; C2-C4-C5-C6 -72°; C4-C5-C6-C7 173°; C5-C6-C7-C8 57°; C6-C7-C8-Cl9 59° | 0.008 |
| 3 | C1-C2-C4-C5 -170°; C2-C4-C5-C6 71°; C4-C5-C6-C7 -179°; C5-C6-C7-C8 179°; C6-C7-C8-Cl9 180° | 0.014 |
| 4 | C1-C2-C4-C5 171°; C2-C4-C5-C6 -73°; C4-C5-C6-C7 177°; C5-C6-C7-C8 177°; C6-C7-C8-Cl9 64° | 0.027 |
| 5 | C1-C2-C4-C5 -174°; C2-C4-C5-C6 73°; C4-C5-C6-C7 180°; C5-C6-C7-C8 69°; C6-C7-C8-Cl9 178° | 0.031 |

**CC(=O)CCCCCNC(C)=O**

| conformer | shape | ΔE (eV) |
| --- | --- | --- |
| 1 | C1-C2-C4-C5 -172°; C2-C4-C5-C6 73°; C4-C5-C6-C7 -163°; C5-C6-C7-C8 91°; C6-C7-C8-N9 -56°; hydrogen bond N9-H···O3 2.10 Å | 0.000 |
| 2 | C1-C2-C4-C5 87°; C2-C4-C5-C6 70°; C4-C5-C6-C7 71°; C5-C6-C7-C8 -124°; C6-C7-C8-N9 69°; hydrogen bond N9-H···O3 2.07 Å | 0.066 |
| 3 | C1-C2-C4-C5 -161°; C2-C4-C5-C6 85°; C4-C5-C6-C7 -60°; C5-C6-C7-C8 -69°; C6-C7-C8-N9 162° | 0.080 |
| 4 | C1-C2-C4-C5 68°; C2-C4-C5-C6 54°; C4-C5-C6-C7 54°; C5-C6-C7-C8 61°; C6-C7-C8-N9 64° | 0.097 |
| 5 | C1-C2-C4-C5 -175°; C2-C4-C5-C6 -177°; C4-C5-C6-C7 -179°; C5-C6-C7-C8 -178°; C6-C7-C8-N9 -63° | 0.120 |

**CC(=O)CCCCC[N+](=O)[O-]**

| conformer | shape | ΔE (eV) |
| --- | --- | --- |
| 1 | C1-C2-C4-C5 -170°; C2-C4-C5-C6 71°; C4-C5-C6-C7 -177°; C5-C6-C7-C8 180°; C6-C7-C8-N9 62° | 0.000 |
| 2 | C1-C2-C4-C5 -173°; C2-C4-C5-C6 72°; C4-C5-C6-C7 -173°; C5-C6-C7-C8 -60°; C6-C7-C8-N9 -57° | 0.007 |
| 3 | C1-C2-C4-C5 -179°; C2-C4-C5-C6 -180°; C4-C5-C6-C7 -179°; C5-C6-C7-C8 -178°; C6-C7-C8-N9 -61° | 0.027 |
| 4 | C1-C2-C4-C5 165°; C2-C4-C5-C6 -86°; C4-C5-C6-C7 61°; C5-C6-C7-C8 177°; C6-C7-C8-N9 62° | 0.031 |
| 5 | C1-C2-C4-C5 167°; C2-C4-C5-C6 -71°; C4-C5-C6-C7 178°; C5-C6-C7-C8 176°; C6-C7-C8-N9 61° | 0.039 |